# Conformers of CP(C)C(=S)CB(O)O (computed, isolated molecules, atoms numbered as in the SMILES, hydrogens last, ±0.004 eV)

| conformer | shape | relative energy (eV) |
| --- | --- | --- |
| 1 | C1-P2-C4-S5 -22°; P2-C4-C6-B7 -111°; C4-C6-B7-O8 133°; C6-B7-O8-H18 177°; C6-B7-O9-H19 3° | 0.000 |
| 2 | C1-P2-C4-S5 -24°; P2-C4-C6-B7 -106°; C4-C6-B7-O8 141°; C6-B7-O8-H18 -1°; C6-B7-O9-H19 0° | 0.130 |
| 3 | C1-P2-C4-S5 132°; P2-C4-C6-B7 -155°; C4-C6-B7-O8 -106°; C6-B7-O8-H18 179°; C6-B7-O9-H19 -177° | 0.318 |